Calculated reaction enthalpies from bond strengths (isolated molecules, 298.15 K, bond dissociation enthalpies in kJ/mol, from a machine-learned potential, ±2 kJ/mol)

CC1CN(CN)CCO1 + OO (hydrogen peroxide) → NO (hydroxylamine) + CC1CN(CO)CCO1; broken N-C in CC1CN(CN)CCO1 338.5, O-O in OO (hydrogen peroxide) 209.5; formed N-O in NO (hydroxylamine) 265.9, C-O in CC1CN(CO)CCO1 379.6; ΔH 548.0 - 645.5 = -97.5 kJ/mol